Computed heats of reaction (isolated molecules, 298.15 K, machine-learned potential, ±0.03 eV):

| reaction | type | reaction enthalpy (eV) |
| --- | --- | --- |
| C1=CC(Cc2ccccc2)CC1 + O (water) ⇌ OC1CCCC1Cc1ccccc1 | reverse of the loss of water | -0.411 |
| O=[N+]([O-])c1ccc(CC2CCCC2O)cc1 + O (water) ⇌ OC1CCCC1Cc1ccccc1 + O[N+](=O)[O-] (nitric acid) | reverse of the nitration of the aromatic ring with nitric acid | 1.365 |
| CC1CCCC1O + Cc1ccccc1 (toluene) ⇌ OC1CCCC1Cc1ccccc1 + C (methane) | reverse of the exchange of groups with methane | -0.177 |
| O=C1CCCC1Cc1ccccc1 + [H][H] (hydrogen) ⇌ OC1CCCC1Cc1ccccc1 | reverse of the loss of hydrogen from the alcohol | -0.513 |
| OC1CCCC1(F)Cl + Cl (hydrogen chloride) ⇌ OC1CCCC1F + ClCl (chlorine) | reverse of the chlorination of a saturated carbon | 1.426 |
| FC1C=CCC1 + O (water) ⇌ OC1CCCC1F | reverse of the loss of water | -0.393 |
| O=C1CCCC1F + [H][H] (hydrogen) ⇌ OC1CCCC1F | reverse of the loss of hydrogen from the alcohol | -0.779 |
| OC1C(F)CCC1Cl + Cl (hydrogen chloride) ⇌ OC1CCCC1F + ClCl (chlorine) | reverse of the chlorination of a saturated carbon | 1.349 |
| C1=C(c2ccccc2)CCC1 + O (water) ⇌ OC1CCCC1c1ccccc1 | reverse of the loss of water | -0.240 |
| OC1CCCC1c1ccccc1Cl + Cl (hydrogen chloride) ⇌ OC1CCCC1c1ccccc1 + ClCl (chlorine) | reverse of the chlorination of the aromatic ring | 1.230 |
| C1=CC(c2ccccc2)CC1 + O (water) ⇌ OC1CCCC1c1ccccc1 | reverse of the loss of water | -0.402 |
| O=C1CCCC1c1ccccc1 + [H][H] (hydrogen) ⇌ OC1CCCC1c1ccccc1 | reverse of the loss of hydrogen from the alcohol | -0.598 |
| C=C1CCCC1CO + O (water) ⇌ OCC1CCCC1CO | reverse of the loss of water | -0.336 |
| O=CC1CCCC1CO + [H][H] (hydrogen) ⇌ OCC1CCCC1CO | reverse of the loss of hydrogen from the alcohol | -0.758 |
| OCC1CC(Cl)CC1CO + Cl (hydrogen chloride) ⇌ OCC1CCCC1CO + ClCl (chlorine) | reverse of the chlorination of a saturated carbon | 1.301 |
| OCC1CCCC1C(O)Cl + Cl (hydrogen chloride) ⇌ OCC1CCCC1CO + ClCl (chlorine) | reverse of the chlorination of a saturated carbon | 1.581 |
| CC1CCCC1CO + Cc1ccccc1 (toluene) ⇌ OCC1CCCC1Cc1ccccc1 + C (methane) | reverse of the exchange of groups with methane | -0.196 |
| O=[N+]([O-])c1cccc(CC2CCCC2CO)c1 + O (water) ⇌ OCC1CCCC1Cc1ccccc1 + O[N+](=O)[O-] (nitric acid) | reverse of the nitration of the aromatic ring with nitric acid | 1.330 |
| C=C1CCCC1Cc1ccccc1 + O (water) ⇌ OCC1CCCC1Cc1ccccc1 | reverse of the loss of water | -0.307 |
| O=[N+]([O-])c1ccccc1CC1CCCC1CO + O (water) ⇌ OCC1CCCC1Cc1ccccc1 + O[N+](=O)[O-] (nitric acid) | reverse of the nitration of the aromatic ring with nitric acid | 1.292 |
| CC1CCCC1F + CO (methanol) ⇌ OCC1CCCC1F + C (methane) | reverse of the exchange of groups with methane | -0.257 |
| C=C1CCCC1F + O (water) ⇌ OCC1CCCC1F | reverse of the loss of water | -0.368 |
| OCC1CCC(Cl)C1F + Cl (hydrogen chloride) ⇌ OCC1CCCC1F + ClCl (chlorine) | reverse of the chlorination of a saturated carbon | 1.295 |
| O=CC1CCCC1F + [H][H] (hydrogen) ⇌ OCC1CCCC1F | reverse of the loss of hydrogen from the alcohol | -0.769 |